# Proton affinities (calculated, isolated molecules, 298.15 K, ±2 kJ/mol)

## C=Cc1cocc1CN

ion formed: atom | proton affinity (kJ/mol)
- C=Cc1cocc1C[NH3+]: N | 928

## C=Cc1cocc1N

- C=Cc1cocc1[NH3+]: N | 873

## C=Cc1cocc1NC(C)=O

- C=Cc1cocc1NC(C)=[OH+]: O | 886

## C=Cc1cocc1OC

- C=Cc1cocc1[OH+]C: O | 768

## C=Cc1cocc1S

- C=Cc1cocc1[SH2+]: S | 781

## C=Cc1cocc1SC

- C=Cc1cocc1[SH+]C: S | 831

## CC(=O)Nc1cocc1-c1ccccc1

- CC(=[OH+])Nc1cocc1-c1ccccc1: O | 893

## CC(=O)Nc1cocc1C

- CC(=[OH+])Nc1cocc1C: O | 887

## CC(=O)Nc1cocc1C(C)=O

- CC(=O)c1cocc1NC(C)=[OH+]: O | 896

## CC(=O)Nc1cocc1C(C)C

- CC(=[OH+])Nc1cocc1C(C)C: O | 887

## CC(=O)Nc1cocc1C(F)(F)F

- CC(=[OH+])Nc1cocc1C(F)(F)F: O | 864